Relaxed molecules: calculated positions (bohr); atoms in no particular order

atom x y z
H1 -0.367 -2.264 -0.186
H2 -1.249 5.437 2.662
H3 1.023 -6.200 -2.253
C4 0.305 -3.544 -5.230
C5 0.516 -1.068 -3.920
O6 -0.092 1.719 2.191
C7 0.383 1.807 -0.315
O8 0.693 -3.643 -7.489
F9 -2.769 2.713 6.519
F10 1.179 2.034 7.218
C11 0.132 -0.738 -1.445
C12 0.110 4.094 3.419
H13 -0.468 -7.469 -4.981
O14 0.929 3.720 -1.414
H15 2.007 4.864 3.234
C16 -0.382 -5.856 -3.720
C17 -0.455 3.641 6.174
H18 1.014 0.524 -5.102
H19 -2.202 -5.600 -2.792
F20 -0.301 5.829 7.424

Bonds of each atom but hydrogen, with their lengths:
C4: C5 2.809, O8 2.294, C16 2.846
C5: C4 2.809, C11 2.526, H18 2.044
O6: C7 2.552, C12 2.681
C7: O6 2.552, C11 2.796, O14 2.273
O8: C4 2.294
F9: C17 2.517
F10: C17 2.518
C11: H1 2.040, C5 2.526, C7 2.796
C12: H2 2.055, O6 2.681, H15 2.056, C17 2.849
O14: C7 2.273
C16: H3 2.060, C4 2.846, H13 2.049, H19 2.059
C17: F9 2.517, F10 2.518, C12 2.849, F20 2.525
F20: C17 2.525

Double bonds: C4=O8, C5=C11, C7=O14

SMILES: CC(=O)/C=C/C(=O)OCC(F)(F)F

Atoms in the order of the SMILES: C16, C4, O8, C5, C11, C7, O14, O6, C12, C17, F10, F20, F9

---

atom x y z
H1 1.567 -10.430 0.568
C2 0.543 4.855 3.624
C3 0.630 2.536 2.411
C4 -0.399 2.228 -0.006
H5 -2.322 4.118 -3.045
H6 -1.430 -4.755 -5.439
C7 -0.601 6.915 2.442
C8 -1.653 6.629 0.038
H9 -2.532 8.229 -0.876
C10 0.990 -4.124 -2.131
H11 -3.050 -0.021 -4.413
O12 4.674 -5.857 0.510
H13 2.630 -2.084 0.775
N14 1.267 -2.111 -0.559
C15 -0.796 -3.543 -3.933
C16 -0.302 -0.195 -1.309
H17 -0.865 -9.121 -1.380
C18 -1.540 4.312 -1.169
N19 -0.775 11.264 4.686
H20 -0.124 -7.681 1.601
C21 -0.696 9.320 3.687
C22 -1.624 -1.058 -3.399
C23 0.621 -8.702 -0.019
H24 1.483 0.953 3.380
S25 2.960 -6.754 -1.528
H26 1.346 5.076 5.489

Bonds of each atom but hydrogen, with their lengths:
C2: C3 2.619, C7 2.636, H26 2.043
C3: C2 2.619, C4 2.645, H24 2.043
C4: C3 2.645, C16 2.753, C18 2.645
C7: C2 2.636, C8 2.640, C21 2.710
C8: C7 2.640, H9 2.042, C18 2.615
C10: N14 2.569, C15 2.603, S25 3.341
O12: S25 2.810
N14: C10 2.569, H13 1.907, C16 2.588
C15: H6 2.034, C10 2.603, C22 2.673
C16: C4 2.753, N14 2.588, C22 2.619
C18: C4 2.645, H5 2.042, C8 2.615
N19: C21 2.187
C21: C7 2.710, N19 2.187
C22: H11 2.034, C15 2.673, C16 2.619
C23: H1 2.056, H17 2.058, H20 2.055, S25 3.397
S25: C10 3.341, O12 2.810, C23 3.397

Double bond: O12=S25
Triple bond: N19#C21
Aromatic bonds: C2:C3, C2:C7, C3:C4, C4:C18, C7:C8, C8:C18, C10:N14, C10:C15, N14:C16, C15:C22, C16:C22

SMILES: C[S@](=O)c1ccc(-c2ccc(C#N)cc2)[nH]1

Atoms in the order of the SMILES: C23, S25, O12, C10, C15, C22, C16, C4, C3, C2, C7, C21, N19, C8, C18, N14

---

atom x y z
C1 2.487 3.345 1.983
C2 -0.778 -2.173 -0.450
N3 5.425 6.301 4.506
H4 0.635 6.076 -0.310
H5 -2.115 -5.711 -3.633
C6 -3.584 -4.469 -2.914
N7 -0.495 2.470 -0.898
N8 0.870 4.263 0.202
H9 -4.976 -4.072 -4.360
C10 2.141 0.768 2.037
H11 -4.460 -5.335 -1.271
O12 -0.079 -4.087 0.572
H13 3.079 -0.600 3.205
C14 4.114 4.956 3.381
C15 0.265 0.335 0.205
O16 -2.530 -2.064 -2.250

Bonds of each atom but hydrogen, with their lengths:
C1: N8 2.575, C10 2.601, C14 2.683
C2: O12 2.280, C15 2.794, O16 2.514
N3: C14 2.189
C6: H5 2.054, H9 2.046, H11 2.053, O16 2.708
N7: N8 2.508, C15 2.520
N8: C1 2.575, H4 1.899, N7 2.508
C10: C1 2.601, H13 2.029, C15 2.658
O12: C2 2.280
C14: C1 2.683, N3 2.189
C15: C2 2.794, N7 2.520, C10 2.658
O16: C2 2.514, C6 2.708

Double bond: C2=O12
Triple bond: N3#C14
Aromatic bonds: C1:N8, C1:C10, N7:N8, N7:C15, C10:C15

SMILES: COC(=O)c1cc(C#N)[nH]n1

Atoms in the order of the SMILES: C6, O16, C2, O12, C15, C10, C1, C14, N3, N8, N7

---

atom x y z
H1 0.246 4.834 -1.571
C2 0.093 -2.803 2.965
C3 -1.443 1.445 1.781
C4 -0.916 -0.256 3.561
H5 -0.071 -2.166 -3.529
H6 -2.176 3.278 2.327
H7 0.911 -5.236 -0.297
H8 2.688 2.604 -1.172
C9 0.845 2.920 -2.037
C10 1.092 2.724 -4.781
C11 0.291 -3.360 0.222
C12 -1.076 0.988 -0.986
Br13 3.531 -3.078 4.473
H14 -1.209 0.185 5.535
C15 -0.251 -1.657 -1.555
H16 -2.867 1.347 -1.960
H17 -0.914 -4.281 3.975
N18 1.227 2.514 -6.953

Bonds of each atom but hydrogen, with their lengths:
C2: C4 2.804, C11 2.806, Br13 3.764, H17 2.054
C3: C4 2.518, H6 2.048, C12 2.828
C4: C2 2.804, C3 2.518, H14 2.044
C9: H1 2.059, H8 2.060, C10 2.762, C12 2.920
C10: C9 2.762, N18 2.186
C11: C2 2.806, H7 2.043, C15 2.520
C12: C3 2.828, C9 2.920, C15 2.828, H16 2.070
Br13: C2 3.764
C15: H5 2.046, C11 2.520, C12 2.828
N18: C10 2.186

Double bonds: C3=C4, C11=C15
Triple bond: C10#N18

SMILES: N#CC[C@@H]1C=C[C@H](Br)C=C1

Atoms in the order of the SMILES: N18, C10, C9, C12, C3, C4, C2, Br13, C11, C15

---

atom x y z
S1 1.818 5.182 1.130
O2 -1.515 2.298 -1.171
C3 -3.385 4.147 -0.565
H4 3.379 -2.753 4.466
C5 2.433 -1.797 0.621
C6 2.519 0.516 -1.167
H7 5.161 -0.206 3.238
C8 -5.975 3.198 -1.324
N9 -6.107 0.779 -2.128
H10 -7.799 0.096 -2.641
H11 -3.373 4.531 1.458
C12 -0.210 -2.950 0.735
H13 -0.169 -4.671 1.868
H14 6.177 -2.991 -0.557
O15 -7.782 4.600 -1.140
H16 -1.571 -1.664 1.589
H17 1.999 0.268 4.155
H18 3.701 -4.304 -2.373
H19 4.292 -5.436 0.709
H20 4.455 1.201 -1.258
C21 0.868 2.693 -0.409
H22 1.945 -0.096 -3.054
C23 4.261 -3.746 -0.470
H24 -2.990 5.908 -1.548
H25 -4.548 -0.280 -2.286
H26 -0.877 -3.450 -1.154
C27 3.292 -1.071 3.276

Bonds of each atom but hydrogen, with their lengths:
S1: C21 3.077
O2: C3 2.699, C21 2.533
C3: O2 2.699, C8 2.861, H11 2.059, H24 2.055
C5: C6 2.925, C12 2.886, C23 2.886, C27 2.883
C6: C5 2.925, H20 2.056, C21 2.835, H22 2.065
C8: C3 2.861, N9 2.553, O15 2.294
N9: C8 2.553, H10 1.895, H25 1.891
C12: C5 2.886, H13 2.061, H16 2.058, H26 2.065
O15: C8 2.294
C21: S1 3.077, O2 2.533, C6 2.835
C23: C5 2.886, H14 2.061, H18 2.061, H19 2.061
C27: H4 2.062, C5 2.883, H7 2.060, H17 2.058

Double bonds: S1=C21, C8=O15

SMILES: CC(C)(C)CC(=S)OCC(N)=O

Atoms in the order of the SMILES: C12, C5, C23, C27, C6, C21, S1, O2, C3, C8, N9, O15

---

atom x y z
C1 -1.512 1.780 2.303
F2 5.070 -1.295 -0.973
Br3 -4.184 -0.357 3.643
F4 2.557 -4.396 -0.195
H5 -3.066 -0.556 -4.209
H6 -3.554 1.970 -2.082
C7 -2.138 0.985 -3.213
O8 2.056 -0.786 1.939
C9 3.699 -2.407 0.798
H10 -0.426 2.435 3.909
H11 -2.429 3.343 1.358
H12 -1.383 2.272 -4.628
N13 -0.052 -0.066 -1.790
F14 5.247 -3.207 2.596
C15 0.117 0.285 0.545

Bonds of each atom but hydrogen, with their lengths:
C1: Br3 3.675, H10 2.046, H11 2.044, C15 2.825
F2: C9 2.501
Br3: C1 3.675
F4: C9 2.499
C7: H5 2.056, H6 2.063, H12 2.056, N13 2.735
O8: C9 2.575, C15 2.617
C9: F2 2.501, F4 2.499, O8 2.575, F14 2.504
N13: C7 2.735, C15 2.367
F14: C9 2.504
C15: C1 2.825, O8 2.617, N13 2.367

Double bond: N13=C15

SMILES: C/N=C(\CBr)OC(F)(F)F

Atoms in the order of the SMILES: C7, N13, C15, C1, Br3, O8, C9, F14, F2, F4

---

atom x y z
H1 -1.556 1.166 3.312
H2 -4.062 -2.378 -6.406
C3 -3.761 -2.104 -4.442
C4 -3.405 -1.798 -2.214
C5 0.481 1.863 -0.235
H6 0.957 0.738 -1.906
C7 -1.182 0.331 1.477
H8 -4.727 -1.825 1.606
H9 3.595 -0.603 2.884
H10 4.915 -0.261 -0.177
O11 2.673 2.729 0.997
C12 4.388 0.752 1.546
C13 -3.068 -1.440 0.470
O14 -0.758 -2.340 1.553
H15 6.055 1.624 2.365
H16 -0.545 3.545 -0.835

Bonds of each atom but hydrogen, with their lengths:
C3: H2 2.006, C4 2.277
C4: C3 2.277, C13 2.729
C5: H6 2.070, C7 2.836, O11 2.659, H16 2.060
C7: H1 2.050, C5 2.836, C13 2.776, O14 2.706
O11: C5 2.659, C12 2.674
C12: H9 2.063, H10 2.067, O11 2.674, H15 2.052
C13: C4 2.729, C7 2.776, H8 2.047, O14 2.705
O14: C7 2.706, C13 2.705

Triple bond: C3#C4

SMILES: C#C[C@H]1O[C@H]1COC

Atoms in the order of the SMILES: C3, C4, C13, O14, C7, C5, O11, C12

---

atom x y z
H1 2.000 -3.425 0.428
C2 -2.114 -1.359 -1.431
C3 4.859 2.408 0.935
C4 -3.821 -2.635 -2.241
H5 3.817 6.048 2.055
C6 2.215 -1.395 0.323
H7 -6.254 -3.698 -5.210
H8 0.574 1.518 -1.862
H9 -2.586 1.216 2.790
H10 6.084 -1.483 1.129
C11 3.162 4.125 1.810
C12 0.661 3.547 2.748
C13 -5.885 -4.170 -3.243
H14 -5.421 -6.170 -3.138
H15 6.753 3.079 0.541
C16 4.455 -0.289 0.793
H17 -7.611 -3.855 -2.173
C18 -0.810 1.665 1.882
C19 -0.048 0.168 -0.419
H20 -0.035 4.708 4.283

Bonds of each atom but hydrogen, with their lengths:
C2: C4 2.280, C19 2.761
C3: C11 2.568, H15 2.048, C16 2.731
C4: C2 2.280, C13 2.760
C6: H1 2.044, C16 2.542, C19 2.849
C11: C3 2.568, H5 2.046, C12 2.733
C12: C11 2.733, C18 2.541, H20 2.047
C13: C4 2.760, H7 2.056, H14 2.056, H17 2.055
C16: C3 2.731, C6 2.542, H10 2.047
C18: H9 2.045, C12 2.541, C19 2.849
C19: C2 2.761, C6 2.849, H8 2.072, C18 2.849

Double bonds: C3=C11, C6=C16, C12=C18
Triple bond: C2#C4

SMILES: CC#CC1C=CC=CC=C1

Atoms in the order of the SMILES: C13, C4, C2, C19, C6, C16, C3, C11, C12, C18